Distorted molecules: computed forces (kJ/mol/Å, ±0.9) and positions (Å); atoms in the order of the SMILES, hydrogens last

O=[N+]([O-])c1ccc(C[C@@H](Cl)c2ccccc2)cc1

Energy above the relaxed shape: 277.7 kJ/mol

O1: force (7.9, 4.4, 1.7); at (4.339, 2.540, -1.224)
N2: force (5.9, 22.6, -16.8); at (4.034, 1.529, -0.607)
O3: force (-5.7, -4.3, 0.7); at (4.725, 1.000, 0.251)
C4: force (127.2, 86.5, 9.9); at (2.742, 0.906, -0.920)
C5: force (601.3, 388.6, 54.7); at (2.358, -0.226, -0.219)
C6: force (-478.6, -1194.9, 708.6); at (1.228, -0.540, -0.678)
C7: force (-300.0, 361.4, -494.5); at (0.302, -0.259, -1.497)
C8: force (16.9, -27.7, 36.8); at (-1.056, -0.844, -1.769)
C9: force (3.6, -0.1, 4.2); at (-2.128, -0.131, -0.935)
Cl10: force (3.1, 0.0, -2.4); at (-3.737, -0.770, -1.417)
C11: force (2.8, 3.4, 0.0); at (-1.904, -0.282, 0.543)
C12: force (0.7, -0.9, 0.2); at (-1.429, 0.803, 1.274)
C13: force (1.1, -3.3, 1.1); at (-1.120, 0.663, 2.624)
C14: force (1.3, 3.3, 1.4); at (-1.288, -0.565, 3.251)
C15: force (-2.3, -2.4, -1.4); at (-1.771, -1.651, 2.526)
C16: force (-1.4, -3.4, 0.8); at (-2.076, -1.510, 1.179)
C17: force (-68.0, 87.4, -116.6); at (0.726, 0.878, -2.187)
C18: force (6.8, 12.0, -4.8); at (1.948, 1.471, -1.906)
H19: force (-41.3, -30.3, -1.4); at (3.009, -0.633, 0.538)
H20: force (99.7, 273.5, -174.6); at (0.807, -1.677, 0.034)
H21: force (5.1, -0.8, 3.7); at (-1.075, -1.906, -1.523)
H22: force (10.6, 4.1, 1.4); at (-1.312, -0.738, -2.823)
H23: force (-0.4, 0.8, 0.5); at (-2.148, 0.925, -1.195)
H24: force (-0.5, 1.5, -0.8); at (-1.289, 1.758, 0.786)
H25: force (-0.4, 1.2, -0.1); at (-0.747, 1.510, 3.182)
H26: force (-0.8, 0.1, -1.9); at (-1.049, -0.676, 4.300)
H27: force (0.7, 1.8, -1.2); at (-1.914, -2.607, 3.012)
H28: force (0.8, 0.3, 0.7); at (-2.463, -2.352, 0.619)
H29: force (4.8, 17.4, -11.4); at (0.094, 1.302, -2.956)
H30: force (-0.7, -2.2, 1.4); at (2.290, 2.349, -2.430)

O=[N+]([O-])c1ccc(-c2cccc(CCO)c2)cc1

Energy above the relaxed shape: 528.2 kJ/mol

O1: force (-289.2, 67.0, 89.5); at (1.463, 5.373, -2.246)
N2: force (630.7, -121.0, -197.8); at (0.204, 5.088, -2.012)
O3: force (-291.9, 357.9, -124.6); at (-0.742, 5.586, -2.470)
C4: force (362.2, -572.9, 352.8); at (0.041, 3.809, -1.561)
C5: force (-215.9, 27.3, 88.7); at (-1.195, 3.257, -1.457)
C6: force (-231.0, -101.0, -76.0); at (-1.503, 2.067, -0.795)
C7: force (71.3, 259.3, -217.7); at (-0.492, 1.212, -0.336)
C8: force (-422.6, -147.8, 334.9); at (-0.651, -0.077, 0.112)
C9: force (-92.9, -295.0, 97.6); at (-1.814, -0.283, 0.938)
C10: force (382.8, 314.4, -314.4); at (-2.129, -1.596, 1.554)
C11: force (-356.7, 301.0, 86.2); at (-1.207, -2.649, 1.303)
C12: force (699.8, -121.4, -312.0); at (-0.230, -2.387, 0.470)
C13: force (-27.6, 506.5, 174.1); at (0.925, -3.581, 0.203)
C14: force (-129.6, -264.6, -635.1); at (1.862, -3.582, 1.542)
O15: force (165.3, 543.1, 150.1); at (2.587, -2.507, 1.602)
C16: force (130.1, -224.5, -103.3); at (0.165, -1.120, -0.071)
C17: force (270.4, 616.5, -197.2); at (0.804, 1.592, -0.513)
C18: force (-1323.3, -489.3, 34.5); at (1.206, 2.958, -1.084)
H19: force (-26.4, -30.5, -17.9); at (-1.999, 3.915, -1.752)
H20: force (278.3, 113.1, 2.5); at (-2.642, 1.672, -0.786)
H21: force (39.6, -11.7, 18.0); at (-2.558, 0.508, 1.034)
H22: force (-225.8, -25.4, 150.8); at (-2.955, -1.716, 2.130)
H23: force (-7.8, -249.1, 85.4); at (-1.508, -3.569, 1.621)
H24: force (-69.6, -69.9, 91.9); at (1.516, -3.318, -0.718)
H25: force (-111.9, -289.5, -64.4); at (0.335, -4.405, 0.243)
H26: force (-154.8, -57.9, 292.6); at (1.232, -3.882, 2.272)
H27: force (47.7, -74.2, 82.9); at (2.523, -4.358, 1.196)
H28: force (66.9, -171.3, -34.2); at (2.069, -1.667, 1.785)
H29: force (-124.1, -36.5, 119.5); at (1.052, -1.029, -0.785)
H30: force (61.2, -120.7, 45.8); at (1.660, 1.126, -0.126)
H31: force (895.1, 368.0, -3.4); at (2.011, 3.383, -1.100)

C=C(CO/C=C\S(C)(=O)=O)C1CC1

Energy above the relaxed shape: 149.4 kJ/mol

C1: force (-91.3, -51.1, 60.5); at (0.584, 2.648, 1.194)
C2: force (132.6, 216.9, 40.5); at (0.696, 1.350, 0.796)
C3: force (-60.8, -121.9, 104.1); at (0.358, 0.233, 1.690)
O4: force (182.0, 67.6, 140.5); at (-0.523, -0.715, 0.968)
C5: force (-482.3, 74.1, -174.1); at (-1.673, -0.172, 0.753)
C6: force (356.5, -53.4, 196.3); at (-2.507, -0.657, -0.247)
S7: force (433.3, 442.7, 120.7); at (-1.984, -1.908, -1.380)
C8: force (-163.6, 109.1, 496.2); at (-1.618, -3.288, -0.473)
O9: force (-252.4, -118.6, -254.1); at (-3.116, -2.087, -2.156)
O10: force (-199.0, -114.4, 26.4); at (-0.693, -1.425, -1.924)
C11: force (87.2, 80.0, -70.9); at (1.385, 0.965, -0.427)
C12: force (55.3, 28.8, 567.4); at (2.227, 1.892, -1.272)
C13: force (29.8, 35.1, 39.1); at (2.869, 0.740, -0.527)
H14: force (43.6, 17.8, -92.3); at (0.117, 2.802, 2.198)
H15: force (-3.7, -115.7, 53.3); at (0.810, 3.556, 0.584)
H16: force (-12.1, 79.6, -2.7); at (1.190, -0.451, 1.943)
H17: force (50.0, -51.4, -86.4); at (-0.168, 0.595, 2.622)
H18: force (128.7, -144.6, -83.1); at (-2.122, 0.690, 1.393)
H19: force (-202.0, 79.1, -22.7); at (-3.470, -0.337, -0.380)
H20: force (-34.8, -6.8, -133.6); at (-0.916, -3.054, 0.380)
H21: force (113.7, -256.2, -195.9); at (-1.287, -3.999, -1.099)
H22: force (79.1, -11.9, -88.6); at (-2.566, -3.561, 0.077)
H23: force (-121.6, -135.4, -115.5); at (0.881, 0.259, -0.984)
H24: force (-0.9, -21.9, 11.1); at (2.428, 2.874, -0.852)
H25: force (-54.7, -35.9, -501.1); at (2.094, 1.949, -2.233)
H26: force (5.0, -3.0, -45.6); at (3.420, 1.006, 0.379)
H27: force (-17.9, 11.6, 10.6); at (3.242, -0.121, -1.070)